## Computed bonds broken and formed (gas phase, 298.15 K, bond dissociation enthalpies in kJ/mol, machine-learned potential, ±2 kJ/mol)

CC(C)c1ccc(CN)cc1 + chlorine (ClCl) -> CC(C)c1ccc(CN)c(Cl)c1 + hydrogen chloride (Cl)
Broken: C-H in CC(C)c1ccc(CN)cc1 469.3, Cl-Cl in chlorine (ClCl) 242.0
Formed: C-Cl in CC(C)c1ccc(CN)c(Cl)c1 408.9, H-Cl in hydrogen chloride (Cl) 431.1
ΔH = 711.3 - 840.0 = -128.7 kJ/mol